# Computed conformers (isolated molecules, atoms numbered as in the SMILES, hydrogens last, from a machine-learned potential, ±0.1 kcal/mol)

## CC(=O)N[C@@H](O/C(=N\O)c1nnsn1)C(C)(C)C

conformer	shape	relative energy (kcal/mol)
1	C1-C2-N4-C5 -170°; C2-N4-C5-O6 114°; N4-C5-O6-C7 -51°; C5-O6-C7-N8 143°; C7-N8-O9-H24 179°	0.00
2	C1-C2-N4-C5 -176°; C2-N4-C5-O6 116°; N4-C5-O6-C7 -50°; C5-O6-C7-N8 143°; C7-N8-O9-H24 179°	0.35
3	C1-C2-N4-C5 -172°; C2-N4-C5-O6 115°; N4-C5-O6-C7 -59°; C5-O6-C7-N8 -69°; C7-N8-O9-H24 176°	1.25
4	C1-C2-N4-C5 -170°; C2-N4-C5-O6 96°; N4-C5-O6-C7 -57°; C5-O6-C7-N8 121°; C7-N8-O9-H24 4°	1.29
5	C1-C2-N4-C5 -173°; C2-N4-C5-O6 114°; N4-C5-O6-C7 -62°; C5-O6-C7-N8 -70°; C7-N8-O9-H24 177°	2.03

## CC(=O)N[C@@H](OC(=O)C1CC1)N(C)c1nn[nH]n1

conformer	shape	relative energy (kcal/mol)
1	C1-C2-N4-C5 -173°; C2-N4-C5-O6 90°; N4-C5-O6-C7 -147°; C5-O6-C7-O8 -4°; O6-C7-C9-C10 148°; hydrogen bond N4-H···N15 2.09 Å	0.00
2	C1-C2-N4-C5 -177°; C2-N4-C5-O6 91°; N4-C5-O6-C7 -154°; C5-O6-C7-O8 -4°; O6-C7-C9-C10 31°; hydrogen bond N4-H···N15 2.13 Å	0.72
3	C1-C2-N4-C5 -176°; C2-N4-C5-O6 89°; N4-C5-O6-C7 -147°; C5-O6-C7-O8 -3°; O6-C7-C9-C10 146°; hydrogen bond N4-H···N18 2.13 Å	1.43
4	C1-C2-N4-C5 13°; C2-N4-C5-O6 91°; N4-C5-O6-C7 -129°; C5-O6-C7-O8 1°; O6-C7-C9-C10 147°; hydrogen bond N4-H···N15 2.10 Å	3.00
5	C1-C2-N4-C5 15°; C2-N4-C5-O6 87°; N4-C5-O6-C7 -132°; C5-O6-C7-O8 2°; O6-C7-C9-C10 145°; hydrogen bond N4-H···N18 2.11 Å	3.43

## CC(=O)N[C@@H](OC(F)F)S/C(=C(/C#N)N(O)/C=N/O)c1nnon1

conformer	shape	relative energy (kcal/mol)
1	C1-C2-N4-C5 172°; C2-N4-C5-O6 135°; N4-C5-O6-C7 -105°; C5-O6-C7-F8 -61°; N4-C5-S10-C11 45°; hydrogen bond O16-H···O3 1.81 Å	0.00
2	C1-C2-N4-C5 171°; C2-N4-C5-O6 139°; N4-C5-O6-C7 -106°; C5-O6-C7-F8 57°; N4-C5-S10-C11 49°; hydrogen bond O16-H···N18 1.90 Å	2.92
3	C1-C2-N4-C5 174°; C2-N4-C5-O6 110°; N4-C5-O6-C7 -54°; C5-O6-C7-F8 -152°; N4-C5-S10-C11 32°; hydrogen bond N4-H···N18 1.98 Å	5.55
4	C1-C2-N4-C5 -173°; C2-N4-C5-O6 95°; N4-C5-O6-C7 -72°; C5-O6-C7-F8 88°; N4-C5-S10-C11 64°; hydrogen bond N4-H···O16 2.29 Å; hydrogen bond O16-H···N18 1.92 Å	7.66
5	C1-C2-N4-C5 1°; C2-N4-C5-O6 124°; N4-C5-O6-C7 -106°; C5-O6-C7-F8 -65°; N4-C5-S10-C11 178°; hydrogen bond O16-H···N18 1.91 Å	8.96

## CC(=O)N[C@@H](OC(F)F)S/C(=C(\C#N)N(O)/C=N\O)c1nnon1

conformer	shape	relative energy (kcal/mol)
1	C1-C2-N4-C5 176°; C2-N4-C5-O6 145°; N4-C5-O6-C7 -153°; C5-O6-C7-F8 -167°; N4-C5-S10-C11 71°; hydrogen bond O16-H···O3 1.77 Å	0.00
2	C1-C2-N4-C5 176°; C2-N4-C5-O6 147°; N4-C5-O6-C7 -151°; C5-O6-C7-F8 77°; N4-C5-S10-C11 73°; hydrogen bond O16-H···O3 1.78 Å	0.26
3	C1-C2-N4-C5 -176°; C2-N4-C5-O6 93°; N4-C5-O6-C7 -79°; C5-O6-C7-F8 96°; N4-C5-S10-C11 -160°; hydrogen bond O16-H···N21 2.11 Å	1.58
4	C1-C2-N4-C5 178°; C2-N4-C5-O6 100°; N4-C5-O6-C7 -118°; C5-O6-C7-F8 171°; N4-C5-S10-C11 72°; hydrogen bond O19-H···O3 2.03 Å	2.74
5	C1-C2-N4-C5 -176°; C2-N4-C5-O6 76°; N4-C5-O6-C7 -124°; C5-O6-C7-F8 -72°; N4-C5-S10-C11 -105°	3.81